**Isomers of C8H13NO2 (computed, isolated molecules, 298.15 K, ±0.5 kcal/mol)**

isomer                        enthalpy above the lowest of these (kcal/mol)
C=C/C=C(\COC)C(=O)CN          19.7
COc1cc(C(C)(C)C)on1           13.0
C=C(C)CNC(=O)C[C@@H]1CO1      7.6
C=C[C@@H]1C(=O)OC[C@H]1N(C)C  0.0